Calculated isomers (gas phase, 298.15 K)

C14H24O (±3 kJ/mol):

isomer: relative enthalpy (kJ/mol)
C1CC[C@@H]2CCC[C@H]3CCC[C@@]23COC1: 65.5
C1CC[C@@]23CCCC[C@@H]2OCCC[C@@H]3C1: 29.8
C1CC[C@@H]2CCCO[C@@H]2[C@H]2CCC[C@@H]2C1: 47.1
OCC[C@@]12CCC[C@@H]1[C@H]1CCCC[C@@H]1C2: 0.0
CCO[C@@H]1CCCC[C@@]23CC[C@@H]2CC[C@@H]13: 119.4
CO[C@@H]1CCC[C@H]2CC[C@@H]3CCC[C@@H]3[C@@H]21: 27.5
C1CCC[C@@]23OCCC[C@@H]2CC[C@@H]3CC1: 45.8
C1CCC[C@@H]2[C@@H](CC1)CC[C@H]1OCC[C@@H]21: 55.5
C1CC[C@@H]2C[C@H]3CCOC[C@@H]3CC[C@H]2C1: 24.5
C[C@@H]1CCCCC[C@H]2CCC[C@H](C=O)[C@@H]21: 57.7
C[C@@H]1CCC[C@@H]2CCC[C@H]3COCC[C@@]231: 42.7

C7H14BNO3S (±2 kJ/mol):

O=C(B(O)O)[C@@H]1CC[C@@H](S)CNC1: 40.3
CS[C@H]1[C@@H](B(O)O)C[C@H]1NC(C)=O: 0.0

C13H15BO2 (±1.1 kJ/mol):

OB(O)[C@H]1C=C[C@H](Cc2ccccc2)C=C1: 9.5
OB(O)[C@H]1C=C[C@@H](Cc2ccccc2)C=C1: 0.0

C13H22ClNO4S2 (±1.3 kJ/mol):

CS[C@@]1(Cl)C[C@@H](C(=O)N[C@H]2CCCO2)C[C@H](S(C)(=O)=O)C1: 18.1
CS[C@@]1(Cl)C[C@@H](C(=O)N[C@@H]2CCCO2)C[C@H](S(C)(=O)=O)C1: 17.1
CS[C@@]1(Cl)C[C@H](C(=O)N[C@@H]2CCCO2)C[C@@H](S(C)(=O)=O)C1: 9.2
CS[C@@]1(Cl)C[C@@H](C(=O)N[C@H]2CCCO2)C[C@@H](S(C)(=O)=O)C1: 0.0

C5H10O (±0.7 kJ/mol):

CC/C=C\OC: 6.1
CC/C=C/OC: 0.0

C3H7BOS (±1.2 kJ/mol):

CC(=O)CBS: 0.0
SBC[C@@H]1CO1: 131.3
CSBCC=O: 45.8

C11H16O2 (±1 kJ/mol):

C=CO[C@@H](/C=C/[C@@H]1CO1)C1CCC1: 0.1
C=CO[C@@H](/C=C\[C@@H]1CO1)C1CCC1: 2.0
C=CO[C@@H](/C=C/[C@H]1CO1)C1CCC1: 0.0
C=CO[C@@H](/C=C\[C@H]1CO1)C1CCC1: 5.6

C10H14O2 (±2 kJ/mol):

C=C/C=C(/C(=O)C(C)C)[C@@H]1CO1: 193.5
C#CCCC(C#CC)(OC)OC: 383.2
C=CCC(=O)O[C@@H](C)CC#CC: 149.6
C=C(C)/C=C(\CC(=O)O)C1CC1: 96.4
C=C(C)[C@@H]1CCC=C1CC(=O)O: 0.0
CO[C@@H]1CC[C@@H](c2ccco2)C1: 82.4
CC#CCC(=O)C(=O)CC(C)C: 150.1
CCCOc1cccc(CO)c1: 23.1
COc1ccc([C@@H](C)CO)cc1: 25.0
CC(=O)CC1=CCC[C@@H]1[C@H]1CO1: 128.2
C#C[C@H]1CC[C@H](C(=O)OC)CC1: 96.3
C=C(C)C(=O)CCC(=O)C1CC1: 96.1